**Conformers of C#Cc1cc(C[C@@H]2CC[C@@H](C)C[C@@]2(F)NN)cc(B(O)O)c1 (computed, gas phase, atoms numbered as in the SMILES, hydrogens last, ±0.1 kcal/mol)**

conformer  shape                                                                                                                                                                                       energy above the lowest (kcal/mol)
1          C4-C5-C6-C7 62°; C5-C6-C7-C8 -162°; C12-C13-N15-N16 -64°; C13-N15-N16-H39 -30°; C17-C18-B19-O20 -166°; C6 on C7 equatorial; C11 on C10 equatorial; F14 on C13 axial; N15 on C13 equatorial  0.00
2          C4-C5-C6-C7 106°; C5-C6-C7-C8 -58°; C12-C13-N15-N16 -55°; C13-N15-N16-H39 -83°; C17-C18-B19-O20 -178°; C6 on C7 equatorial; C11 on C10 equatorial; F14 on C13 axial; N15 on C13 equatorial  0.30
3          C4-C5-C6-C7 -73°; C5-C6-C7-C8 -56°; C12-C13-N15-N16 -62°; C13-N15-N16-H39 86°; C17-C18-B19-O20 0°; C6 on C7 equatorial; C11 on C10 equatorial; F14 on C13 axial; N15 on C13 equatorial      1.31
4          C4-C5-C6-C7 106°; C5-C6-C7-C8 -57°; C12-C13-N15-N16 -55°; C13-N15-N16-H39 -84°; C17-C18-B19-O20 28°; C6 on C7 equatorial; C11 on C10 equatorial; F14 on C13 axial; N15 on C13 equatorial    2.76
5          C4-C5-C6-C7 102°; C5-C6-C7-C8 -64°; C12-C13-N15-N16 65°; C13-N15-N16-H39 87°; C17-C18-B19-O20 -30°; C6 on C7 equatorial; C11 on C10 equatorial; F14 on C13 axial; N15 on C13 equatorial     6.54